Car of single atoms of H and N, H22N4, computed

Start (Å):
H -3.77 -0.08 0.04
H -2.55 0.13 0.05
H -1.48 0.06 -0.02
H -0.39 -0.07 -0.00
H 0.69 -0.06 -0.05
H 1.82 0.05 0.07
H 2.94 -0.03 0.10
H 3.78 0.25 0.02
H 3.68 1.31 0.01
H 2.84 1.47 0.11
H 1.80 1.63 0.02
H 1.27 2.71 0.06
H 0.28 3.06 -0.00
H -0.70 2.94 -0.01
H -1.59 2.77 -0.05
H -2.22 1.75 0.04
H -3.11 1.48 0.05
H -3.80 1.05 -0.03
N -1.16 -1.17 -0.02
N -3.30 -1.08 -0.08
N -2.75 -2.05 0.02
N -1.68 -2.16 0.12
H 3.17 -1.18 -0.07
H 1.16 -1.13 0.02
H 1.68 -2.01 0.07
H 2.76 -1.92 -0.03

Relaxed: H4N4 and 9 H2
Energy released: 675 kcal/mol, ±2%

Relaxed positions (Å):
H (-4.88, -1.09, 0.86); H (-3.77, -0.28, -0.01); H (-1.91, -0.02, 0.41); H (0.53, 1.33, 0.50); H (0.44, 1.58, -0.19); H (2.67, -1.07, 0.91); H (3.05, -0.55, 0.54); H (5.87, 0.87, -0.43); H (6.05, 1.07, 0.27); H (3.63, 2.59, 0.56); H (3.04, 2.73, 0.99); H (1.18, 4.61, -0.09); H (0.50, 4.80, 0.13); H (-2.24, 4.42, -0.52); H (-2.68, 4.60, 0.04); H (-0.50, -0.91, -0.06); H (-5.41, 1.35, -1.28); H (-5.43, 0.73, -1.70); N (-1.39, -0.89, 0.40); N (-3.89, -0.88, 0.80); N (-3.25, -2.13, 0.59); N (-2.02, -2.08, 0.37); H (4.01, -3.33, -0.45); H (0.37, -3.05, -0.55); H (1.01, -2.85, -0.87); H (4.38, -3.85, -0.81)


Fish of single atoms of Ca and F, Ca8F6

Start (Å):
Ca 6.62 -0.08 0.04
Ca 2.35 2.00 0.13
F 0.36 3.08 0.04
Ca -1.45 1.91 -0.08
Ca -3.28 0.44 -0.07
F -5.00 -1.00 -0.03
F -6.62 -2.35 -0.03
Ca -6.66 0.03 0.03
Ca -6.52 2.28 -0.03
Ca -4.93 1.06 -0.00
F -1.43 -1.99 -0.02
F 0.34 -3.22 -0.01
Ca 2.45 -2.01 -0.10
F 4.55 -0.93 0.07

Relaxed: Ca8F6
Energy released: 32.2 eV, ±2%

Relaxed positions (Å):
Ca (3.72, -3.00, -1.94); Ca (3.43, 0.14, -0.05); F (2.11, 1.51, -0.99); Ca (0.18, 1.59, -0.03); Ca (-2.56, -1.17, 0.48); F (-4.07, 0.52, 0.63); F (-7.25, 1.08, -0.16); Ca (-5.88, -0.59, -0.24); Ca (-7.10, 3.18, -0.07); Ca (-3.42, 2.62, 0.45); F (-0.49, -0.52, -0.23); F (-1.15, -2.40, 1.56); Ca (0.84, -1.82, 1.05); F (2.42, -1.90, -0.53)

Heated to 2200 K, 1.5 ps at each temperature: Ca4F4, Ca2F2 and 2 Ca


Spring of single atoms of C, C25

Start (Å):
C 2.45 -0.07 -0.08
C 1.87 1.35 0.27
C 0.55 2.24 0.75
C -0.83 2.09 0.93
C -1.95 1.27 1.25
C -2.20 -0.12 1.60
C -1.70 -1.54 1.78
C -0.50 -2.32 2.02
C 1.02 -2.16 2.49
C 2.09 -1.08 2.80
C 2.27 0.51 3.07
C 1.65 1.73 3.44
C 0.16 2.27 3.68
C -1.15 1.92 3.99
C -2.20 0.79 4.27
C -2.19 -0.67 4.67
C -1.45 -1.77 4.90
C -0.01 -2.28 5.29
C 1.30 -1.84 5.47
C 2.04 -0.66 5.95
C 2.09 0.81 6.18
C 1.19 1.94 6.51
C -0.27 2.13 6.80
C -1.48 1.64 7.02
C -2.28 0.47 7.36

Relaxed: C25
Energy released: 32.2 eV, ±2%

Relaxed positions (Å):
C -4.01 0.90 -11.10
C -3.70 0.81 -9.85
C -3.38 0.73 -8.61
C -3.06 0.65 -7.38
C -2.73 0.57 -6.15
C -2.40 0.50 -4.91
C -2.07 0.43 -3.69
C -1.73 0.37 -2.44
C -1.39 0.32 -1.23
C -1.04 0.26 0.02
C -0.69 0.22 1.23
C -0.33 0.17 2.47
C 0.02 0.14 3.68
C 0.38 0.11 4.93
C 0.73 0.08 6.14
C 1.09 0.06 7.38
C 1.43 0.05 8.60
C 1.77 0.04 9.85
C 2.11 0.03 11.06
C 2.44 0.02 12.31
C 2.77 0.02 13.53
C 3.09 0.02 14.78
C 3.41 0.03 16.00
C 3.73 0.04 17.27
C 4.04 0.06 18.51